Computed forces (±0.009 eV/Å), one bond to hydrogen stretched or pressed. Atoms in the order of the SMILES, hydrogens last

molecule                         bond    relaxed length (Å)  length (Å)  force on H, away from its neighbour (eV/Å)  energy above the relaxed shape (eV)
C[C@H]1CO[C@H](N[N+](=O)[O-])C1  C1–H13  1.090               0.959       6.389                                       0.367
C#CCC(O)O                        C1–H7   1.061               0.933       7.417                                       0.418
COC[C@H]1C[C@H]1/C=C/C(F)F       C1–H13  1.094               1.422       -4.219                                      0.945